## Conformers, calculated (gas phase, atoms numbered as in the SMILES, hydrogens last, ±0.4 kJ/mol)

### CNc1nc(NO)cn1/C=C/C(=O)O

| conformer | shape | ΔE (kJ/mol) |
| --- | --- | --- |
| 1 | C1-N2-C3-N4 8°; N4-C5-N6-O7 161°; C5-N6-O7-H20 124°; C8-N9-C10-C11 -7°; C10-C11-C12-O13 1° | 0.00 |
| 2 | C1-N2-C3-N4 6°; N4-C5-N6-O7 161°; C5-N6-O7-H20 124°; C8-N9-C10-C11 -9°; C10-C11-C12-O13 -180° | 2.82 |
| 3 | C1-N2-C3-N4 8°; N4-C5-N6-O7 -160°; C5-N6-O7-H20 -124°; C8-N9-C10-C11 166°; C10-C11-C12-O13 -2° | 5.76 |
| 4 | C1-N2-C3-N4 106°; N4-C5-N6-O7 -160°; C5-N6-O7-H20 -125°; C8-N9-C10-C11 -9°; C10-C11-C12-O13 2° | 6.53 |
| 5 | C1-N2-C3-N4 -10°; N4-C5-N6-O7 -162°; C5-N6-O7-H20 -125°; C8-N9-C10-C11 -163°; C10-C11-C12-O13 -179° | 8.33 |

### O[C@]12CCSCC[C@H]1OC[C@H](Cl)C2

| conformer | shape | ΔE (kJ/mol) |
| --- | --- | --- |
| 1 | H14-O1-C2-C3 52°; O1 on C2 equatorial; C3 on C2 axial; C7 on C8 equatorial; Cl12 on C11 equatorial | 0.00 |
| 2 | H14-O1-C2-C3 -168°; O1 on C2 equatorial; C3 on C2 axial; C7 on C8 equatorial; Cl12 on C11 equatorial | 7.27 |
| 3 | H14-O1-C2-C3 -78° | 13.31 |
| 4 | H14-O1-C2-C3 73° | 21.80 |
| 5 | H14-O1-C2-C3 53° | 25.63 |

### O[C@]12CCSCC[C@H]1OC[C@@H](Cl)C2

| conformer | shape | ΔE (kJ/mol) |
| --- | --- | --- |
| 1 | H14-O1-C2-C3 160°; O1 on C2 axial; C3 on C2 equatorial; C7 on C8 axial; Cl12 on C11 equatorial; hydrogen bond O1-H···O9 2.28 Å | 0.00 |
| 2 | H14-O1-C2-C3 155°; O1 on C2 axial; C3 on C2 equatorial; C7 on C8 axial; Cl12 on C11 equatorial; hydrogen bond O1-H···O9 2.21 Å | 6.38 |
| 3 | H14-O1-C2-C3 -59°; O1 on C2 axial; C3 on C2 equatorial; C7 on C8 axial; Cl12 on C11 equatorial | 11.02 |
| 4 | H14-O1-C2-C3 72° | 18.31 |